Geometry, computed (isolated molecules, Å, at the energy minimum)

31
C16H13NO
H -0.96 1.49 1.54
H 2.28 -3.93 -0.16
C -1.03 -4.40 0.31
H -1.99 1.46 -1.08
C 0.85 4.60 0.14
C -0.46 2.37 1.15
C -0.90 1.48 -1.17
C 0.32 3.65 -0.73
C 1.22 -3.73 -0.09
H 0.67 -5.73 0.47
H -2.76 -5.00 0.65
H -0.05 3.18 3.08
C 0.71 4.44 1.52
H 1.12 5.18 2.19
C -1.18 -0.94 -0.55
H 0.43 3.78 -1.80
C -0.36 0.10 -0.90
C 1.57 -1.35 -0.73
C 0.73 -2.43 -0.37
C 0.06 3.32 2.02
O -1.87 -5.39 0.66
C 0.35 -4.73 0.25
H -0.67 1.77 -2.20
C -0.34 2.52 -0.24
C 1.04 -0.12 -0.99
C -0.66 -2.22 -0.28
H -2.25 -0.80 -0.47
H 1.36 5.47 -0.25
N -1.53 -3.22 0.07
H 1.69 0.71 -1.25
H 2.64 -1.52 -0.80
SMILES: Oc1ccc2ccc(Cc3ccccc3)cc2n1

33
C10H13N7O2S
O -4.78 1.33 -0.46
N 2.27 -2.05 4.43
H -3.23 0.84 1.54
H 1.17 -2.35 -0.84
C -2.23 0.97 -0.36
H 2.42 0.47 -2.97
N -3.38 3.33 -0.87
H 2.13 -1.95 -2.28
H -1.26 -0.21 2.65
C -1.08 0.71 -1.09
N 4.10 -2.53 3.34
O -3.44 1.53 -2.56
H -3.21 3.85 -1.71
C 2.11 -1.69 3.18
C -0.07 -0.20 0.87
H 3.44 -1.83 1.52
N 3.23 -1.98 2.49
H -4.13 3.71 -0.30
N 1.07 -0.81 1.46
S -3.60 1.73 -1.16
H 1.42 1.73 -2.24
C 1.24 -1.69 -1.71
C -1.23 0.06 1.61
C 1.27 -0.22 -1.29
H 2.13 -0.08 -0.63
C 1.46 0.68 -2.51
H -1.07 0.96 -2.14
C -2.32 0.65 0.99
N 3.52 -2.57 4.49
C 0.03 0.11 -0.49
N 0.95 -1.10 2.67
H 0.37 -1.89 -2.34
H 0.70 0.49 -3.27
SMILES: CC(C)c1cc(S(N)(=O)=O)ccc1/N=N/c1nnn[nH]1